# Isomers, computed (isolated molecules, 298.15 K)

## C13H23N3 (±1.1 kJ/mol)

isomer	relative enthalpy (kJ/mol)
CN(C)[C@H]1CC[C@H](NC#N)[C@@H]2CCC[C@@H]2C1	14
CN(C)[C@H]1CC[C@H](NC#N)[C@@H]2CCC[C@H]2C1	8
CN(C)[C@H]1CC[C@H](NC#N)[C@H]2CCC[C@H]2C1	4
CN(C)[C@H]1CC[C@H](NC#N)[C@H]2CCC[C@@H]2C1	0

## C11H17NSi (±1 kJ/mol)

isomer	relative enthalpy (kJ/mol)
C[Si](C)(C)C/N=C\c1ccccc1	25
C[Si](C)(C)C/N=C/c1ccccc1	0

## C11H10BrCl (±2 kJ/mol)

isomer	relative enthalpy (kJ/mol)
C#CCC[C@H](Br)c1ccc(Cl)cc1	22
C#CC[C@H](Br)Cc1ccc(Cl)cc1	21
CC#CC[C@H](Br)c1ccc(Cl)cc1	11
Clc1ccc(/C=C/[C@H]2C[C@@H]2Br)cc1	1
Clc1ccc([C@H]2C[C@@H]2/C=C\Br)cc1	0

## C6H10OS (±1.5 kJ/mol)

isomer	relative enthalpy (kJ/mol)
C1OC[C@H]2CC[C@H]2S1	103
C[C@]12CC[C@H]1SCO2	68
C1C[C@H]2COC[C@H]2S1	14
C1C[C@H]2SCC[C@H]2O1	0

## C8H11N (±0.8 kJ/mol)

isomer	relative enthalpy (kJ/mol)
C#CCC/C(C=C)=N\C	1
C#CCC/C(C=C)=N/C	0

## C8H13FOS (±2 kJ/mol)

isomer	relative enthalpy (kJ/mol)
C=C[C@H](CF)OC/C=C\SC	69
CO[C@H]1CSC[C@@H]2[C@H]1C[C@H]2F	0